Reaction enthalpies from bond strengths, calculated (gas phase, 298.15 K, bond dissociation enthalpies in kcal/mol, machine-learned potential, ±0.6 kcal/mol)

CC(=O)CC=CC(=O)CC(C)(C)C + C → CC=CC(=O)CC(C)(C)C + CC(C)=O; broken C-C in CC(=O)CC=CC(=O)CC(C)(C)C 95.5, C-H in C 104.7; formed C-C in CC=CC(=O)CC(C)(C)C 102.0, C-H in CC(C)=O 96.4; ΔH 200.2 - 198.4 = 1.8 kcal/mol

CC(=O)CC=CC(=O)CF + CCl → CCC=CC(=O)CF + CC(=O)Cl; broken C-C in CC(=O)CC=CC(=O)CF 64.6, C-Cl in CCl 83.6; formed C-C in CCC=CC(=O)CF 71.9, C-Cl in CC(=O)Cl 84.2; ΔH 148.2 - 156.1 = -7.9 kcal/mol

CC(=O)NCC(=O)C=CCC(F)(F)F + ClCl → Cl + CC(=O)NCC(=O)C=CC(Cl)C(F)(F)F; broken H-C in CC(=O)NCC(=O)C=CCC(F)(F)F 86.6, Cl-Cl in ClCl 57.8; formed H-Cl in Cl 103.0, C-Cl in CC(=O)NCC(=O)C=CC(Cl)C(F)(F)F 64.7; ΔH 144.4 - 167.7 = -23.3 kcal/mol

CC(=O)NCC(=O)C=CCC(N)=O + S → NC(=O)CC=CS + CC(=O)NCC=O; broken C-C in CC(=O)NCC(=O)C=CCC(N)=O 99.8, S-H in S 90.9; formed C-S in NC(=O)CC=CS 87.7, C-H in CC(=O)NCC=O 91.4; ΔH 190.7 - 179.1 = 11.6 kcal/mol